Geometry and vibrations (calculated, gas phase, Å, at the energy minimum)

CCC(=S)CN(C)C, C6H13NS

Vibrational wavenumbers, cm⁻¹: 61, 65, 94, 170, 222, 247, 259, 288, 320, 377, 397, 425, 464, 569, 731, 807, 876, 948, 1002, 1049, 1068, 1071, 1078, 1123, 1166, 1202, 1225, 1234, 1303, 1307, 1319, 1361, 1400, 1406, 1445, 1468, 1473, 1486, 1491, 1506, 1506, 1507, 1516, 1520, 2948, 2955, 2974, 3043, 3044, 3049, 3077, 3079, 3111, 3124, 3125, 3126, 3134
Zero-point energy: 116.3 kcal/mol
Entropy at 298.15 K (vibrations below 60 cm^-1 counted as 60): 412.5 J/(mol K)
Rotational constants (GHz): 2.165, 1.146, 0.901

21
CCC(=S)CN(C)C C6H13NS
H -1.094 -0.936 -0.805
C -1.019 -0.136 -0.062
H 2.280 -2.504 0.292
N -0.087 0.859 -0.566
H 1.104 -1.585 2.266
C -0.444 1.232 -1.924
C -0.095 2.033 0.292
H -2.029 0.270 0.086
C 0.895 -1.173 1.282
H 0.196 1.759 1.306
H 0.619 2.763 -0.085
C -0.550 -0.771 1.226
H 1.504 -0.277 1.139
H -1.455 1.662 -1.988
H -1.088 2.504 0.338
H 0.606 -3.058 0.246
H 0.265 1.969 -2.296
H 1.136 -1.732 -0.802
H -0.401 0.355 -2.569
C 1.247 -2.179 0.184
S -1.589 -1.058 2.440

CCC(=S)Cc1ccccc1, C10H12S

Vibrational wavenumbers, cm⁻¹: 42, 52, 67, 92, 214, 230, 250, 273, 385, 410, 412, 494, 520, 618, 630, 710, 728, 777, 804, 829, 862, 920, 932, 990, 991, 1008, 1019, 1050, 1052, 1077, 1092, 1131, 1174, 1199, 1206, 1223, 1269, 1292, 1333, 1343, 1358, 1365, 1409, 1478, 1487, 1491, 1503, 1514, 1531, 1633, 1651, 3037, 3044, 3045, 3098, 3117, 3126, 3133, 3171, 3174, 3187, 3197, 3208
Zero-point energy: 121.0 kcal/mol
Entropy at 298.15 K (vibrations below 60 cm^-1 counted as 60): 433.3 J/(mol K)
Rotational constants (GHz): 1.791, 0.597, 0.561

23
CCC(=S)Cc1ccccc1 C10H12S
C -1.633 0.100 -1.350
C 0.166 1.053 0.066
C -0.333 1.004 1.368
H 0.107 0.674 3.439
C -0.777 1.315 -1.085
H -1.446 -1.615 -2.581
H 1.918 0.850 -1.154
C 2.363 0.508 0.919
C -0.902 -1.154 -1.758
H -1.387 1.187 1.538
S -3.245 0.125 -1.153
C 1.520 0.807 -0.148
H 0.099 -0.897 -2.109
H -0.196 1.529 -1.985
H -0.283 -3.054 -0.932
C 0.506 0.709 2.435
C -0.798 -2.153 -0.602
C 1.857 0.456 2.212
H -1.419 2.167 -0.873
H -1.793 -2.426 -0.257
H 2.510 0.224 3.041
H -0.245 -1.727 0.233
H 3.411 0.318 0.739